# Conformers (calculated, isolated molecules, atoms numbered as in the SMILES, hydrogens last, ±0.004 eV)

## Nc1ccc(CCO)cc1N

| conformer | shape | relative energy (eV) |
| --- | --- | --- |
| 1 | H12-N1-C2-C3 -138°; C4-C5-C6-C7 83°; C5-C6-C7-O8 61°; C6-C7-O8-H20 -56°; C9-C10-N11-H22 -140° | 0.000 |
| 2 | H12-N1-C2-C3 138°; C4-C5-C6-C7 -88°; C5-C6-C7-O8 -179°; C6-C7-O8-H20 -179°; C9-C10-N11-H22 139° | 0.065 |
| 3 | H12-N1-C2-C3 -13°; C4-C5-C6-C7 84°; C5-C6-C7-O8 -178°; C6-C7-O8-H20 -64°; C9-C10-N11-H22 -139° | 0.070 |
| 4 | H12-N1-C2-C3 14°; C4-C5-C6-C7 -106°; C5-C6-C7-O8 -71°; C6-C7-O8-H20 170°; C9-C10-N11-H22 14° | 0.084 |
| 5 | H12-N1-C2-C3 13°; C4-C5-C6-C7 -85°; C5-C6-C7-O8 69°; C6-C7-O8-H20 -172°; C9-C10-N11-H22 138° | 0.098 |

## Nc1ccc(CO)c2c1[C@@H](/C=N/O)CCC2

| conformer | shape | relative energy (eV) |
| --- | --- | --- |
| 1 | H17-N1-C2-C3 17°; C4-C5-C6-O7 -108°; C5-C6-O7-H23 49°; C9-C10-C11-N12 -109°; C11-N12-O13-H26 177°; hydrogen bond N1-H···N12 2.19 Å | 0.000 |
| 2 | H17-N1-C2-C3 148°; C4-C5-C6-O7 111°; C5-C6-O7-H23 177°; C9-C10-C11-N12 -108°; C11-N12-O13-H26 178°; hydrogen bond N1-H···N12 2.18 Å | 0.071 |
| 3 | H17-N1-C2-C3 -172°; C4-C5-C6-O7 -107°; C5-C6-O7-H23 48°; C9-C10-C11-N12 -116°; C11-N12-O13-H26 -179° | 0.074 |
| 4 | H17-N1-C2-C3 151°; C4-C5-C6-O7 -119°; C5-C6-O7-H23 50°; C9-C10-C11-N12 -116°; C11-N12-O13-H26 178°; hydrogen bond N1-H···N12 2.18 Å | 0.075 |
| 5 | H17-N1-C2-C3 11°; C4-C5-C6-O7 110°; C5-C6-O7-H23 -51°; C9-C10-C11-N12 3°; C11-N12-O13-H26 -178° | 0.087 |

## Nc1ccc(Cc2onc([C@@H](O)S)c2/C=N/O)cn1

| conformer | shape | relative energy (eV) |
| --- | --- | --- |
| 1 | H20-N1-C2-C3 -28°; C4-C5-C6-C7 60°; C5-C6-C7-O8 -88°; N9-C10-C11-O12 127°; C10-C11-O12-H27 62°; hydrogen bond O12-H···N16 1.98 Å | 0.000 |
| 2 | H20-N1-C2-C3 -165°; C4-C5-C6-C7 -54°; C5-C6-C7-O8 110°; N9-C10-C11-O12 134°; C10-C11-O12-H27 54°; hydrogen bond O12-H···N16 1.88 Å | 0.030 |
| 3 | H20-N1-C2-C3 -28°; C4-C5-C6-C7 51°; C5-C6-C7-O8 -117°; N9-C10-C11-O12 134°; C10-C11-O12-H27 55°; hydrogen bond O12-H···N16 1.88 Å | 0.031 |
| 4 | H20-N1-C2-C3 -165°; C4-C5-C6-C7 112°; C5-C6-C7-O8 102°; N9-C10-C11-O12 131°; C10-C11-O12-H27 59°; hydrogen bond O12-H···N16 1.92 Å | 0.050 |
| 5 | H20-N1-C2-C3 28°; C4-C5-C6-C7 124°; C5-C6-C7-O8 112°; N9-C10-C11-O12 130°; C10-C11-O12-H27 59°; hydrogen bond O12-H···N16 1.93 Å | 0.050 |

## Nc1ccc(Cl)c(OC(F)(F)F)c1

| conformer | shape | relative energy (eV) |
| --- | --- | --- |
| 1 | H14-N1-C2-C3 -158°; C5-C7-O8-C9 103°; C7-O8-C9-F10 70° | 0.000 |
| 2 | H14-N1-C2-C3 -25°; C5-C7-O8-C9 -180°; C7-O8-C9-F10 -180° | 0.029 |

## Nc1ccc(Cl)cc1B(O)O

| conformer | shape | relative energy (eV) |
| --- | --- | --- |
| 1 | H12-N1-C2-C3 -120°; C7-C8-B9-O10 -161°; C8-B9-O10-H17 1°; C8-B9-O11-H18 -176° | 0.000 |
| 2 | H12-N1-C2-C3 -164°; C7-C8-B9-O10 -4°; C8-B9-O10-H17 180°; C8-B9-O11-H18 -180°; hydrogen bond N1-H···O11 2.02 Å | 0.107 |

## Nc1ccc(Cn2nnc(CO)n2)c(/C=N/O)c1

| conformer | shape | relative energy (eV) |
| --- | --- | --- |
| 1 | H19-N1-C2-C3 -156°; C4-C5-C6-N7 -6°; C5-C6-N7-N8 94°; N9-C10-C11-O12 -41°; C10-C11-O12-H27 45° | 0.000 |
| 2 | H19-N1-C2-C3 -26°; C4-C5-C6-N7 9°; C5-C6-N7-N8 -94°; N9-C10-C11-O12 -41°; C10-C11-O12-H27 44° | 0.009 |
| 3 | H19-N1-C2-C3 -27°; C4-C5-C6-N7 90°; C5-C6-N7-N8 -99°; N9-C10-C11-O12 28°; C10-C11-O12-H27 -35°; hydrogen bond O12-H···N9 2.29 Å | 0.009 |
| 4 | H19-N1-C2-C3 -156°; C4-C5-C6-N7 107°; C5-C6-N7-N8 149°; N9-C10-C11-O12 35°; C10-C11-O12-H27 -38° | 0.010 |
| 5 | H19-N1-C2-C3 -26°; C4-C5-C6-N7 99°; C5-C6-N7-N8 109°; N9-C10-C11-O12 41°; C10-C11-O12-H27 -44° | 0.012 |